## Calculated electron affinities of radicals (gas phase, 298.15 K, machine-learned potential, ±2 kJ/mol)

radical: anion | electron affinity (kJ/mol)
N#C[CH]Cc1cccc(N)c1: N#C[CH-]Cc1cccc(N)c1 | 152.6
N#C[CH]Cc1cccc(O)c1: N#C[CH-]Cc1cccc(O)c1 | 165.5
N#C[CH]Cc1cccc(Cc2ccccc2)c1: N#C[CH-]Cc1cccc(Cc2ccccc2)c1 | 169.0
N#CCCc1cccc([NH])c1: N#CCCc1cccc([NH-])c1 | 191.5
N#CCCc1cccc([O])c1: N#CCCc1cccc([O-])c1 | 253.3